**Geometry and vibrations, computed (gas phase, Å, at the energy minimum)**

C=CO[C@H](/C=C\N(C)C)c1ccc(Cl)cc1, C13H16ClNO

32
C13H16ClNO
C -2.9430 -0.4028 -0.0698
C -2.1881 -1.2459 -0.7772
O -0.8351 -1.3181 -0.8389
C -0.1018 -0.3347 -0.0878
C 1.3197 -0.3468 -0.5590
C 1.8764 0.2906 -1.6097
N 1.3383 1.0506 -2.6189
C 2.2076 2.0368 -3.2245
C -0.0632 1.4006 -2.6397
C -0.1612 -0.6216 1.3959
C -0.0777 0.4277 2.3063
C -0.0770 0.1876 3.6750
C -0.1631 -1.1218 4.1273
Cl -0.1705 -1.4346 5.8317
C -0.2495 -2.1836 3.2375
C -0.2461 -1.9265 1.8715
H -4.0143 -0.4809 -0.1644
H -2.5451 0.3335 0.6095
H -2.6282 -1.9953 -1.4203
H -0.5662 0.6362 -0.2668
H 1.9934 -0.9708 0.0116
H 2.9449 0.1581 -1.7338
H 3.2221 1.6486 -3.2772
H 2.2256 2.9771 -2.6607
H 1.8656 2.2508 -4.2360
H -0.6697 0.5243 -2.4286
H -0.3133 1.7578 -3.6376
H -0.3110 2.1950 -1.9255
H -0.0093 1.4464 1.9451
H -0.0147 0.9996 4.3841
H -0.3221 -3.1938 3.6121
H -0.3233 -2.7444 1.1689

Frequencies (harmonic, cm-1): 25, 34, 50, 59, 72, 138, 143, 152, 177, 205, 221, 245, 258, 297, 311, 336, 380, 404, 413, 446, 488, 533, 563, 619, 640, 661, 712, 724, 736, 754, 820, 835, 841, 852, 898, 961, 964, 977, 985, 992, 993, 1035, 1049, 1089, 1118, 1120, 1129, 1139, 1173, 1192, 1218, 1235, 1264, 1299, 1308, 1317, 1325, 1355, 1374, 1417, 1436, 1446, 1451, 1461, 1488, 1492, 1510, 1518, 1529, 1538, 1624, 1646, 1673, 1694, 2982, 2986, 3065, 3081, 3087, 3132, 3149, 3157, 3171, 3178, 3187, 3196, 3198, 3211, 3213, 3272
Zero-point energy: 693 kJ/mol
Entropy at 298.15 K (vibrations below 60 cm^-1 counted as 60): 543.5 J/(mol K)
Rotational constants (GHz): 0.945, 0.213, 0.192

CC(=O)CC[C@H](O)[C@@H](O)Cl, C6H11ClO3

21
C6H11ClO3
C -0.9130 0.5499 -2.6372
C -0.1312 -0.1719 -1.5802
O 1.0738 -0.3137 -1.6713
C -0.9205 -0.7202 -0.4160
C -0.0840 -1.2620 0.7342
C 0.3576 -0.2695 1.8088
O -0.7372 0.2693 2.5177
C 1.3269 0.8331 1.3820
O 2.3823 0.4135 0.6362
Cl 0.3712 2.1697 0.5148
H -1.8312 0.0171 -2.8792
H -1.1946 1.5235 -2.2323
H -0.3052 0.6925 -3.5248
H -1.5293 -1.5268 -0.8367
H -1.6345 0.0370 -0.0872
H -0.6727 -2.0078 1.2673
H 0.7911 -1.7775 0.3361
H 0.9291 -0.8456 2.5409
H -1.0327 1.0530 2.0425
H 1.7029 1.3503 2.2586
H 2.0514 -0.0138 -0.1740

Frequencies (harmonic, cm-1): 75, 83, 114, 130, 183, 191, 235, 244, 312, 356, 389, 421, 433, 463, 524, 561, 608, 708, 718, 762, 830, 873, 936, 986, 1032, 1052, 1120, 1143, 1192, 1201, 1225, 1246, 1282, 1285, 1343, 1386, 1391, 1406, 1418, 1431, 1457, 1472, 1484, 1487, 1490, 1760, 3030, 3045, 3046, 3063, 3084, 3106, 3119, 3141, 3167, 3572, 3777
Zero-point energy: 452 kJ/mol
Entropy at 298.15 K (vibrations below 60 cm^-1 counted as 60): 431.1 J/(mol K)
Rotational constants (GHz): 1.428, 0.923, 0.837

CC(C)(C)C[C@H](F)CC=O, C8H15FO

25
C8H15FO
C -2.1621 1.1258 -0.3926
C -0.9242 0.7075 0.3999
C -0.3750 1.9257 1.1398
C -1.3270 -0.3688 1.4070
C 0.0914 0.1469 -0.6062
C 1.4187 -0.3332 -0.0597
F 2.2166 0.7712 0.2644
C 2.2017 -1.1544 -1.0625
C 1.6731 -2.5466 -1.2545
O 0.7415 -3.0130 -0.6433
H -2.9256 1.5278 0.2742
H -1.9148 1.8952 -1.1256
H -2.5914 0.2748 -0.9240
H -1.1480 2.3469 1.7844
H -0.0594 2.6984 0.4377
H 0.4829 1.6691 1.7584
H -1.6878 -1.2650 0.9004
H -0.4936 -0.6572 2.0476
H -2.1224 0.0031 2.0539
H 0.3099 0.9031 -1.3666
H -0.3752 -0.7000 -1.1156
H 1.2889 -0.9051 0.8581
H 2.2342 -0.6558 -2.0357
H 3.2407 -1.2425 -0.7330
H 2.2069 -3.1541 -2.0062

Frequencies (harmonic, cm-1): 13, 67, 98, 145, 180, 192, 231, 262, 287, 292, 308, 339, 388, 409, 412, 474, 513, 701, 714, 775, 859, 922, 928, 952, 953, 962, 993, 1010, 1045, 1086, 1115, 1148, 1197, 1231, 1257, 1294, 1318, 1328, 1358, 1400, 1403, 1408, 1419, 1430, 1439, 1458, 1465, 1486, 1491, 1492, 1513, 1516, 1524, 1777, 2937, 3021, 3023, 3028, 3033, 3034, 3071, 3075, 3096, 3099, 3101, 3104, 3108, 3111, 3125
Zero-point energy: 574 kJ/mol
Entropy at 298.15 K (vibrations below 60 cm^-1 counted as 60): 444.0 J/(mol K)
Rotational constants (GHz): 1.847, 0.849, 0.689